Computed geometry and vibrations (isolated molecules, Å, at the energy minimum):

C[Si](C)(C)CBCN, C5H16BNSi:

Harmonic vibrations (cm^-1): 29, 82, 116, 150, 158, 164, 173, 186, 193, 208, 230, 259, 273, 292, 495, 585, 601, 671, 681, 699, 703, 724, 755, 773, 820, 854, 862, 874, 885, 917, 984, 1021, 1064, 1094, 1149, 1250, 1282, 1286, 1289, 1296, 1385, 1440, 1456, 1458, 1461, 1465, 1470, 1471, 1480, 1662, 2573, 2943, 3019, 3022, 3026, 3026, 3043, 3102, 3107, 3109, 3110, 3112, 3114, 3117, 3504, 3587
Zero-point energy: 129.2 kcal/mol
Entropy at 298.15 K (vibrations below 60 cm^-1 counted as 60): 459.7 J/(mol K)
Rotational constants (GHz): 2.423, 0.976, 0.916

24
C[Si](C)(C)CBCN C5H16BNSi
C 1.216 -2.253 -0.649
Si 0.713 -0.772 0.372
C 1.584 0.755 -0.253
C 1.149 -1.055 2.166
C -1.175 -0.571 0.253
B -1.460 0.150 -1.069
C -1.628 1.704 -1.186
N -1.536 2.442 0.077
H 0.751 -3.166 -0.275
H 0.917 -2.128 -1.690
H 2.298 -2.395 -0.626
H 1.151 1.652 0.192
H 1.496 0.845 -1.338
H 2.648 0.722 -0.010
H 0.606 -1.908 2.574
H 0.904 -0.179 2.767
H 2.217 -1.251 2.278
H -1.461 -0.015 1.148
H -1.556 -1.593 0.304
H -1.489 -0.466 -2.097
H -0.831 2.055 -1.852
H -2.555 1.894 -1.749
H -1.725 3.425 -0.066
H -2.235 2.109 0.728

Nc1ccc(-c2cccnc2N)cc1, C11H11N3:

Harmonic vibrations (cm^-1): 54, 68, 94, 179, 208, 271, 284, 323, 366, 394, 413, 432, 461, 504, 539, 559, 570, 592, 612, 623, 653, 705, 743, 789, 806, 834, 836, 852, 882, 959, 967, 980, 984, 1015, 1036, 1067, 1089, 1099, 1145, 1159, 1200, 1255, 1306, 1308, 1318, 1327, 1346, 1356, 1455, 1487, 1495, 1560, 1615, 1626, 1632, 1651, 1657, 1674, 3170, 3172, 3174, 3180, 3188, 3194, 3215, 3565, 3568, 3672, 3683
Zero-point energy: 127.5 kcal/mol
Entropy at 298.15 K (vibrations below 60 cm^-1 counted as 60): 441.5 J/(mol K)
Rotational constants (GHz): 1.951, 0.384, 0.339

25
Nc1ccc(-c2cccnc2N)cc1 C11H11N3
N 2.507 -3.620 -0.482
C 1.782 -2.441 -0.306
C 1.390 -1.676 -1.407
C 0.612 -0.540 -1.237
C 0.199 -0.128 0.034
C -0.601 1.099 0.239
C -0.211 2.055 1.165
C -0.981 3.197 1.367
C -2.137 3.333 0.620
N -2.553 2.428 -0.271
C -1.806 1.341 -0.460
N -2.268 0.457 -1.416
C 0.597 -0.900 1.129
C 1.374 -2.038 0.966
H 3.062 -3.647 -1.321
H 3.045 -3.900 0.322
H 1.701 -1.972 -2.400
H 0.329 0.044 -2.102
H 0.708 1.906 1.717
H -0.690 3.955 2.078
H -2.772 4.201 0.737
H -3.246 0.581 -1.618
H -1.979 -0.500 -1.308
H 0.282 -0.610 2.122
H 1.656 -2.627 1.830